# Proton affinities (calculated, isolated molecules, 298.15 K, ±2 kJ/mol)

## CSc1cccc(C=CCCO)c1

| ion formed | atom | proton affinity (kJ/mol) |
| --- | --- | --- |
| C[SH+]c1cccc(C=CCCO)c1 | S | 851 |
| CSc1cccc(C=CCC[OH2+])c1 | O | 820 |

## O=Cc1nc(S)cc(-c2ccccc2)n1

| ion formed | atom | proton affinity (kJ/mol) |
| --- | --- | --- |
| O=Cc1nc(S)cc(-c2ccccc2)[nH+]1 | N | 936 |
| O=Cc1nc(-c2ccccc2)cc(S)[nH+]1 | N | 920 |
| [OH+]=Cc1nc(S)cc(-c2ccccc2)n1 | O | 843 |
| O=Cc1nc([SH2+])cc(-c2ccccc2)n1 | S | 751 |

## CC(=O)NCC(=O)N(C)COC(C)=O

| ion formed | atom | proton affinity (kJ/mol) |
| --- | --- | --- |
| CC(=O)OCN(C)C(=O)CNC(C)=[OH+] | O | 943 |
| CC(=O)NCC(=[OH+])N(C)COC(C)=O | O | 936 |

## C#CCC(=O)N(C)CN

| ion formed | atom | proton affinity (kJ/mol) |
| --- | --- | --- |
| C#CCC(=[OH+])N(C)CN | O | 926 |
| C#CCC(=O)N(C)C[NH3+] | N | 925 |